Computed conformers (isolated molecules, atoms numbered as in the SMILES, hydrogens last, ±0.1 kcal/mol):

F[C@H]1CCS[C@@H](/C=N/[C@H]2CCSCS2)C1:

conformer: shape | relative energy (kcal/mol)
1: S5-C6-C7-N8 -112°; C7-N8-C9-C10 -115° | 0.00
2: S5-C6-C7-N8 120°; C7-N8-C9-C10 116° | 0.31
3: S5-C6-C7-N8 -110°; C7-N8-C9-C10 139° | 0.35
4: S5-C6-C7-N8 112°; C7-N8-C9-C10 -121° | 0.36
5: S5-C6-C7-N8 -122°; C7-N8-C9-C10 118° | 0.73

CS[C@]1(F)[C@H](Br)[C@H](C)CC[C@@]1(Br)C(F)(F)F:

1: C1-S2-C3-F4 65°; C10-C11-C13-F14 -54°; S2 on C3 equatorial; F4 on C3 axial; Br6 on C5 axial; C8 on C7 equatorial; Br12 on C11 axial; C13 on C11 equatorial | 0.00
2: C1-S2-C3-F4 -23°; C10-C11-C13-F14 -53°; S2 on C3 equatorial; F4 on C3 axial; Br6 on C5 axial; C8 on C7 equatorial; Br12 on C11 axial; C13 on C11 equatorial | 1.56
3: C1-S2-C3-F4 -18°; C10-C11-C13-F14 70°; S2 on C3 axial; F4 on C3 equatorial; Br6 on C5 equatorial; C8 on C7 axial; Br12 on C11 equatorial; C13 on C11 axial | 2.81
4: C1-S2-C3-F4 -163°; C10-C11-C13-F14 65°; S2 on C3 equatorial; F4 on C3 axial; Br6 on C5 axial; C8 on C7 equatorial; Br12 on C11 axial; C13 on C11 equatorial | 4.39

CS[C@]1(F)[C@H](Br)[C@@H](C)CC[C@@]1(Br)C(F)(F)F:

1: C1-S2-C3-F4 -9°; C10-C11-C13-F14 66°; S2 on C3 axial; F4 on C3 equatorial; Br6 on C5 equatorial; C8 on C7 equatorial; Br12 on C11 equatorial; C13 on C11 axial | 0.00
2: C1-S2-C3-F4 64°; C10-C11-C13-F14 -176°; S2 on C3 equatorial; F4 on C3 axial; Br6 on C5 axial; C8 on C7 axial; Br12 on C11 axial; C13 on C11 equatorial | 2.59
3: C1-S2-C3-F4 58°; C10-C11-C13-F14 -169° | 4.38
4: C1-S2-C3-F4 -159°; C10-C11-C13-F14 -49°; S2 on C3 axial; F4 on C3 equatorial; Br6 on C5 equatorial; C8 on C7 equatorial; Br12 on C11 equatorial; C13 on C11 axial | 6.77
5: C1-S2-C3-F4 -162°; C10-C11-C13-F14 -54°; S2 on C3 equatorial; F4 on C3 axial; Br6 on C5 axial; C8 on C7 axial; Br12 on C11 axial; C13 on C11 equatorial | 7.05